## (As2O3)2 clusters (±0.5 kcal/mol), calculated

| isomer | shape | neighbours per atom | relative energy (kcal/mol) |
| --- | --- | --- | --- |
| A | round | 2.4 | 0 |
| B | compact | 2.4 | 28 |
| C | compact | 2.6 | 32 |
| D | compact | 2.4 | 41 |
| E | long | 2.2 | 44 |
| F | long | 2.2 | 45 |
| G | compact | 2.2 | 63 |

Isomer A (Å):
10
As4O6
O       1.366     -0.583      0.888
O       0.397      0.962     -1.120
O      -1.967      1.185      0.192
As      0.650      0.318      2.244
As     -0.491      2.129     -0.113
O      -0.995     -0.356      2.203
As     -2.065     -0.488      0.789
As      0.707     -0.750     -0.756
O       0.346      1.872      1.435
O      -0.946     -1.267     -0.353

Neighbours:
As: 4 with 3 O
O: 6 with 2 As

Isomer B (Å):
O 1.084 1.635 -0.092
O -1.156 0.258 -1.009
O -1.489 1.581 0.974
As 2.074 0.500 0.832
As -0.600 1.908 -0.557
O -1.155 -1.151 1.396
As -2.146 -0.017 0.469
As 0.528 -1.423 1.860
O 1.084 0.228 2.310
O 1.416 -1.098 0.329

Neighbours:
As: 4 with 3 O
O: 6 with 2 As

Isomer C (Å):
atom,x,y,z
O,-0.873,1.144,0.071
As,0.841,-1.070,1.676
O,-0.806,-0.713,1.964
O,1.519,0.497,1.183
O,-1.185,-0.687,-1.822
O,1.252,0.513,-1.500
As,0.485,-1.047,-1.871
As,0.848,1.545,-0.099
As,-1.527,-0.500,0.126
O,0.189,-1.505,-0.053

Neighbours:
As: 3 with 3 O, 1 with 4 O
O: 5 with 2 As, 1 with 3 As

---

## (BeO)4 clusters (from a machine-learned potential, ±0.5 kcal/mol)

| isomer | shape | neighbours per atom | relative energy (kcal/mol) |
| --- | --- | --- | --- |
| A | flat | 2.0 | 0 |
| B | round | 3.0 | 38 |
| C | straight | 1.8 | 118 |
| D | compact | 2.2 | 141 |
| E | compact | 2.5 | 147 |
| F | flat | 2.0 | 147 |
| G | compact | 2.2 | 153 |

Isomer A (Å):
O 2.151 0.837 0.514
Be -1.042 1.911 1.018
Be -0.973 -0.476 0.839
Be 1.334 2.002 0.705
O 0.124 2.744 0.921
O 0.236 -1.219 0.623
Be 1.401 -0.387 0.526
O -1.791 0.687 1.031

Neighbours:
Be: 4 with 2 O
O: 4 with 2 Be

Isomer B (Å):
Be (0.12, 0.15, 0.14); O (-0.01, -0.04, 1.71); O (-0.04, 1.72, 0.00); Be (0.16, 1.53, 1.56); O (1.68, -0.02, -0.06); Be (1.55, 0.13, 1.51); Be (1.52, 1.55, 0.13); O (1.73, 1.69, 1.69)

Neighbours:
Be: 4 with 3 O
O: 4 with 3 Be

Isomer C (Å):
O (-3.00, 1.84, 1.71); O (-0.85, 0.70, 0.26); Be (-1.93, 1.27, 0.98); Be (0.21, 0.12, -0.48); O (1.28, -0.46, -1.21); O (3.44, -1.66, -2.69); Be (-4.06, 2.39, 2.43); Be (2.33, -1.04, -1.93)

Neighbours:
Be: 3 with 2 O, 1 with 1 O
O: 3 with 2 Be, 1 with 1 Be

---

## (Li2O)2 clusters (±0.05 eV)

| isomer | shape | neighbours per atom | relative energy (eV) |
| --- | --- | --- | --- |
| A | flat | 2.0 | 0.0 |
| B | long | 2.3 | 0.3 |
| C | long | 2.0 | 2.1 |
| D | flat | 2.0 | 2.4 |
| E | long | 3.0 | 3.7 |
| F | round | 2.3 | 3.9 |

Isomer A (Å):
6
Li4O2
O      -1.564     -1.535      1.760
Li      1.537     -3.506     -0.898
Li     -0.764     -1.490      0.171
O       0.431     -2.803      0.047
Li     -0.370     -2.848      1.635
Li     -2.671     -0.836      2.708

Neighbours:
Li: 2 with 1 O, 2 with 2 O
O: 2 with 3 Li

Isomer B (Å):
O 1.392 0.111 1.177
Li 0.528 1.154 0.083
Li -0.252 -0.453 1.283
Li 1.197 -0.864 -0.252
O -0.567 -0.247 -0.576
Li -1.774 -0.467 -1.661

Neighbours:
Li: 3 with 2 O, 1 with 1 O
O: 1 with 3 Li, 1 with 4 Li

Isomer C (Å):
O -0.115 0.402 0.728
Li 0.702 -1.254 0.577
Li 3.719 -1.378 -0.138
O 2.087 -0.997 -0.536
Li 1.360 0.635 -0.369
Li 2.211 -1.795 -2.057

Neighbours:
Li: 2 with 2 O, 2 with 1 O
O: 1 with 2 Li, 1 with 4 Li

---

## AlCl3 clusters (machine-learned potential, ±0.05 eV)

isomer  shape  neighbours per atom  relative energy (eV)
A       flat   1.5                  0.0
B       flat   1.5                  6.5

Isomer A (Å):
atom,x,y,z
Cl,-0.173,1.028,-1.712
Cl,-1.475,-0.272,1.342
Al,-1.536,-0.146,-0.711
Cl,-2.961,-1.192,-1.764

Neighbours:
Al: 1 with 3 Cl
Cl: 3 with 1 Al

Isomer B (Å):
4
AlCl3
Al      1.093      0.007      0.722
Cl     -1.012     -0.269     -0.167
Cl     -1.240     -1.496      1.748
Cl     -0.093      1.049     -1.790

Neighbours:
Al: 1 with 1 Cl
Cl: 2 with 1 Cl, 1 with 1 Al and 2 Cl